**Calculated conformers (isolated molecules, atoms numbered as in the SMILES, hydrogens last, machine-learned potential, ±0.1 kcal/mol)**

NN(C(F)(F)F)[C@@]12SCN[C@@H](Br)[C@H]1CO[C@@H]2C(=O)O

conformer: shape | ΔE (kcal/mol)
1: H20-N1-N2-C3 -79°; N1-N2-C3-F4 26°; N1-N2-C7-S8 -178°; O15-C16-C17-O18 149°; C16-C17-O19-H30 -178°; N2 on C7 axial; C16 on C7 equatorial; Br12 on C11 axial; C14 on C13 equatorial | 0.00
2: H20-N1-N2-C3 45°; N1-N2-C3-F4 -95°; N1-N2-C7-S8 -177°; O15-C16-C17-O18 -31°; C16-C17-O19-H30 176° | 1.19
3: H20-N1-N2-C3 -78°; N1-N2-C3-F4 -91°; N1-N2-C7-S8 -179°; O15-C16-C17-O18 147°; C16-C17-O19-H30 -179° | 2.39
4: H20-N1-N2-C3 -76°; N1-N2-C3-F4 146°; N1-N2-C7-S8 175°; O15-C16-C17-O18 -35°; C16-C17-O19-H30 176° | 3.28
5: H20-N1-N2-C3 -84°; N1-N2-C3-F4 32°; N1-N2-C7-S8 170°; O15-C16-C17-O18 168°; C16-C17-O19-H30 5°; hydrogen bond O19-H···O15 1.90 Å | 3.45

NN(C(F)(F)F)[C@@]12SCN[C@@H](Br)[C@H]1CO[C@H]2C(=O)O

1: H20-N1-N2-C3 -71°; N1-N2-C3-F4 -107°; N1-N2-C7-S8 -176°; O15-C16-C17-O18 40°; C16-C17-O19-H30 -175°; N2 on C7 axial; C16 on C7 equatorial; Br12 on C11 axial; C14 on C13 equatorial; hydrogen bond N1-H···O18 2.19 Å | 0.00
2: H20-N1-N2-C3 -72°; N1-N2-C3-F4 11°; N1-N2-C7-S8 -173°; O15-C16-C17-O18 -138°; C16-C17-O19-H30 178°; N2 on C7 axial; C16 on C7 equatorial; Br12 on C11 axial; C14 on C13 equatorial | 1.55
3: H20-N1-N2-C3 -70°; N1-N2-C3-F4 -106°; N1-N2-C7-S8 -176°; O15-C16-C17-O18 40°; C16-C17-O19-H30 -175°; N2 on C7 axial; C16 on C7 equatorial; Br12 on C11 axial; C14 on C13 equatorial; hydrogen bond N1-H···O18 2.17 Å | 2.40
4: H20-N1-N2-C3 -80°; N1-N2-C3-F4 -100°; N1-N2-C7-S8 -180°; O15-C16-C17-O18 -158°; C16-C17-O19-H30 -9°; N2 on C7 axial; C16 on C7 equatorial; Br12 on C11 axial; C14 on C13 equatorial; hydrogen bond O19-H···O15 1.92 Å | 4.18
5: H20-N1-N2-C3 100°; N1-N2-C3-F4 134°; N1-N2-C7-S8 -179°; O15-C16-C17-O18 35°; C16-C17-O19-H30 -175°; hydrogen bond N1-H···O18 2.24 Å | 4.67

NN(C(F)(F)F)[C@@]12SCN[C@H](Br)[C@@H]1CO[C@@H]2C(=O)O

1: H20-N1-N2-C3 -146°; N1-N2-C3-F4 -72°; N1-N2-C7-S8 42°; O15-C16-C17-O18 164°; C16-C17-O19-H30 1°; N2 on C7 axial; C16 on C7 equatorial; Br12 on C11 equatorial; C14 on C13 axial; hydrogen bond N1-H···O18 2.05 Å; hydrogen bond O19-H···O15 1.89 Å | 0.00
2: H20-N1-N2-C3 95°; N1-N2-C3-F4 166°; N1-N2-C7-S8 38°; O15-C16-C17-O18 170°; C16-C17-O19-H30 -1°; hydrogen bond N1-H···O18 2.01 Å; hydrogen bond O19-H···O15 1.88 Å | 1.58
3: H20-N1-N2-C3 68°; N1-N2-C3-F4 -171°; N1-N2-C7-S8 -57°; O15-C16-C17-O18 -177°; C16-C17-O19-H30 -2°; hydrogen bond O19-H···O15 1.88 Å | 3.20
4: H20-N1-N2-C3 52°; N1-N2-C3-F4 50°; N1-N2-C7-S8 52°; O15-C16-C17-O18 -9°; C16-C17-O19-H30 6°; N2 on C7 axial; C16 on C7 equatorial; Br12 on C11 equatorial; C14 on C13 axial | 3.33
5: H20-N1-N2-C3 -96°; N1-N2-C3-F4 -61°; N1-N2-C7-S8 42°; O15-C16-C17-O18 -168°; C16-C17-O19-H30 177°; hydrogen bond N1-H···O18 2.02 Å | 4.89